Electron affinities of radicals, calculated (gas phase, 298.15 K, ±1.8 kJ/mol):

radical,anion,electron affinity (kJ/mol)
C=COC[CH]C#N,C=COC[CH-]C#N,199.8